## Calculated bonds broken and formed (isolated molecules, 298.15 K, bond dissociation enthalpies in kJ/mol, from a machine-learned potential, ±2 kJ/mol)

CSc1ccc(C(C)=O)nn1 + Br -> CC(=O)Br + CSc1cccnn1
Broken: C-C in CSc1ccc(C(C)=O)nn1 401.5, Br-H in Br 364.7
Formed: C-Br in CC(=O)Br 290.0, C-H in CSc1cccnn1 456.2
ΔH = 766.2 - 746.2 = 20.0 kJ/mol

CC(=O)OC(C)CC1CO1 + OO -> CC(CC1CO1)OC(=O)CO + O
Broken: C-H in CC(=O)OC(C)CC1CO1 413.7, O-O in OO 209.5
Formed: C-O in CC(CC1CO1)OC(=O)CO 382.2, H-O in O 496.4
ΔH = 623.2 - 878.6 = -255.4 kJ/mol